## Computed bonds broken and formed (gas phase, 298.15 K, bond dissociation enthalpies in kcal/mol, ±0.5 kcal/mol)

CN(CCN)C(=O)CS + hydrogen bromide (Br) → NCBr + CN(C)C(=O)CS; broken C-C in CN(CCN)C(=O)CS 75.9, Br-H in hydrogen bromide (Br) 87.2; formed C-Br in NCBr 68.1, C-H in CN(C)C(=O)CS 92.5; ΔH 163.1 - 160.6 = 2.5 kcal/mol

CN(CN)C(=O)CCl + chloromethane (CCl) → CN(C)CN + O=C(Cl)CCl; broken N-C in CN(CN)C(=O)CCl 90.7, C-Cl in chloromethane (CCl) 83.6; formed N-C in CN(C)CN 78.2, C-Cl in O=C(Cl)CCl 82.4; ΔH 174.3 - 160.6 = 13.7 kcal/mol